Bond dissociation enthalpy by substituent (computed, gas phase, 298.15 K, machine-learned potential, ±2 kJ/mol)

substituent	molecule	product	bond dissociation enthalpy (kJ/mol)
2-furyl	O=C(O)CC(O)C(=O)Cc1ccco1	O=C(O)CC(O)C(=O)[CH]c1ccco1 + [H]	330.1
4-methylphenyl	Cc1ccc(CC(=O)C(O)CC(=O)O)cc1	Cc1ccc([CH]C(=O)C(O)CC(=O)O)cc1 + [H]	357.7
isopropyl	CC(C)CC(=O)C(O)CC(=O)O	CC(C)[CH]C(=O)C(O)CC(=O)O + [H]	380.7
carboxymethyl	O=C(O)CCC(=O)C(O)CC(=O)O	O=C(O)C[CH]C(=O)C(O)CC(=O)O + [H]	389.3
carboxy	O=C(O)CC(=O)C(O)CC(=O)O	O=C(O)[CH]C(=O)C(O)CC(=O)O + [H]	396.8
H	CC(=O)C(O)CC(=O)O	[CH2]C(=O)C(O)CC(=O)O + [H]	401.1